## Conformers (computed, isolated molecules, atoms numbered as in the SMILES, hydrogens last, from a machine-learned potential, ±0.4 kJ/mol)

### CC(=O)c1c[nH]cc1/C=N/[C@@H]1CCC[C@@H]2[C@@H](C(C)C)[C@H](C)[C@@H]21

conformer	shape	ΔE (kJ/mol)
1	C1-C2-C4-C5 0°; C7-C8-C9-N10 0°; C9-N10-C11-C12 -119°; C15-C16-C17-C18 -68°	0.00
2	C1-C2-C4-C5 -2°; C7-C8-C9-N10 -2°; C9-N10-C11-C12 -122°; C15-C16-C17-C18 176°	4.67
3	C1-C2-C4-C5 1°; C7-C8-C9-N10 -2°; C9-N10-C11-C12 -126°; C15-C16-C17-C18 176°	4.75
4	C1-C2-C4-C5 0°; C7-C8-C9-N10 -4°; C9-N10-C11-C12 -132°; C15-C16-C17-C18 170°	5.44
5	C1-C2-C4-C5 178°; C7-C8-C9-N10 -10°; C9-N10-C11-C12 -125°; C15-C16-C17-C18 -68°	8.91

### CC(=O)c1c[nH]cc1/C=N/[C@@H]1CCC[C@H]2[C@H](C(C)C)[C@H](C)[C@H]21

conformer	shape	ΔE (kJ/mol)
1	C1-C2-C4-C5 0°; C7-C8-C9-N10 2°; C9-N10-C11-C12 -124°; C15-C16-C17-C18 61°	0.00
2	C1-C2-C4-C5 -2°; C7-C8-C9-N10 -4°; C9-N10-C11-C12 -125°; C15-C16-C17-C18 60°	0.03
3	C1-C2-C4-C5 -1°; C7-C8-C9-N10 -9°; C9-N10-C11-C12 -129°; C15-C16-C17-C18 59°	9.27
4	C1-C2-C4-C5 1°; C7-C8-C9-N10 2°; C9-N10-C11-C12 -124°; C15-C16-C17-C18 61°	10.91
5	C1-C2-C4-C5 -2°; C7-C8-C9-N10 1°; C9-N10-C11-C12 -121°; C15-C16-C17-C18 -42°	16.00

### CC(=O)c1c[nH]cc1/C=N\[C@@H]1CCC[C@@H]2[C@@H](C(C)C)[C@H](C)[C@@H]21

conformer	shape	ΔE (kJ/mol)
1	C1-C2-C4-C5 -3°; C7-C8-C9-N10 79°; C9-N10-C11-C12 -149°; C15-C16-C17-C18 53°	0.00
2	C1-C2-C4-C5 175°; C7-C8-C9-N10 -53°; C9-N10-C11-C12 -127°; C15-C16-C17-C18 -68°	0.21
3	C1-C2-C4-C5 5°; C7-C8-C9-N10 37°; C9-N10-C11-C12 -100°; C15-C16-C17-C18 -66°	0.33
4	C1-C2-C4-C5 3°; C7-C8-C9-N10 35°; C9-N10-C11-C12 -103°; C15-C16-C17-C18 52°	2.77
5	C1-C2-C4-C5 4°; C7-C8-C9-N10 37°; C9-N10-C11-C12 -100°; C15-C16-C17-C18 56°	5.26

### CC(=O)c1c[nH]cc1S[C@@H]1CCC[C@@]1(B(O)O)C(C)(C)C

conformer	shape	ΔE (kJ/mol)
1	C1-C2-C4-C5 -1°; C7-C8-S9-C10 -74°; C8-S9-C10-C11 7°; C13-C14-B15-O16 -36°; C14-B15-O16-H35 -167°; hydrogen bond O16-H···O3 2.14 Å; hydrogen bond O17-H···O3 2.27 Å	0.00
2	C1-C2-C4-C5 -11°; C7-C8-S9-C10 -115°; C8-S9-C10-C11 -142°; C13-C14-B15-O16 152°; C14-B15-O16-H35 -177°	5.60
3	C1-C2-C4-C5 152°; C7-C8-S9-C10 62°; C8-S9-C10-C11 -153°; C13-C14-B15-O16 154°; C14-B15-O16-H35 -179°	8.47
4	C1-C2-C4-C5 165°; C7-C8-S9-C10 93°; C8-S9-C10-C11 32°; C13-C14-B15-O16 5°; C14-B15-O16-H35 179°	9.20
5	C1-C2-C4-C5 0°; C7-C8-S9-C10 89°; C8-S9-C10-C11 -76°; C13-C14-B15-O16 39°; C14-B15-O16-H35 178°	17.38

### CC(=O)c1c[nH]nc1CO[C@@H]1CCCO[C@@H](Cl)C1

conformer	shape	ΔE (kJ/mol)
1	C1-C2-C4-C5 175°; N7-C8-C9-O10 112°; C8-C9-O10-C11 -59°; C9-O10-C11-C12 -61°	0.00
2	C1-C2-C4-C5 7°; N7-C8-C9-O10 -112°; C8-C9-O10-C11 -151°; C9-O10-C11-C12 -67°	2.12
3	C1-C2-C4-C5 1°; N7-C8-C9-O10 -81°; C8-C9-O10-C11 -77°; C9-O10-C11-C12 -76°	5.90
4	C1-C2-C4-C5 5°; N7-C8-C9-O10 -104°; C8-C9-O10-C11 73°; C9-O10-C11-C12 -150°	6.67
5	C1-C2-C4-C5 6°; N7-C8-C9-O10 -103°; C8-C9-O10-C11 -168°; C9-O10-C11-C12 -152°	7.20

### CC(=O)c1c[nH]nc1CO[C@@H]1CCCO[C@H](Cl)C1

conformer	shape	ΔE (kJ/mol)
1	C1-C2-C4-C5 175°; N7-C8-C9-O10 111°; C8-C9-O10-C11 -57°; C9-O10-C11-C12 -68°	0.00
2	C1-C2-C4-C5 175°; N7-C8-C9-O10 112°; C8-C9-O10-C11 -71°; C9-O10-C11-C12 -84°	0.08
3	C1-C2-C4-C5 -7°; N7-C8-C9-O10 113°; C8-C9-O10-C11 146°; C9-O10-C11-C12 -164°	2.68
4	C1-C2-C4-C5 -9°; N7-C8-C9-O10 103°; C8-C9-O10-C11 -72°; C9-O10-C11-C12 -83°	6.20
5	C1-C2-C4-C5 3°; N7-C8-C9-O10 84°; C8-C9-O10-C11 84°; C9-O10-C11-C12 -96°	9.28